**Enthalpies of homolysis, computed (gas phase, 298.15 K, from a machine-learned potential, ±2 kJ/mol)**

**CC(=O)NCOC(=O)NCCN**

{"bond": "C-C", "radicals_formed": "[CH2]NC(=O)OCNC(C)=O + [CH2]N", "enthalpy_of_homolysis_kj_per_mol": 327}
{"bond": "C-O", "radicals_formed": "[CH2]NC(C)=O + NCCNC([O])=O", "enthalpy_of_homolysis_kj_per_mol": 363}
{"bond": "C-N", "radicals_formed": "[CH2]CNC(=O)OCNC(C)=O + [NH2] (amino radical)", "enthalpy_of_homolysis_kj_per_mol": 368}
{"bond": "C-C", "radicals_formed": "[CH3] (methyl radical) + NCCNC(=O)OCN[C]=O", "enthalpy_of_homolysis_kj_per_mol": 371}
{"bond": "C-H", "radicals_formed": "CC(=O)NCOC(=O)NC[CH]N + [H] (hydrogen atom)", "enthalpy_of_homolysis_kj_per_mol": 385}
{"bond": "C-H", "radicals_formed": "CC(=O)NCOC(=O)N[CH]CN + [H] (hydrogen atom)", "enthalpy_of_homolysis_kj_per_mol": 388}
{"bond": "C-H", "radicals_formed": "[CH2]C(=O)NCOC(=O)NCCN + [H] (hydrogen atom)", "enthalpy_of_homolysis_kj_per_mol": 411}
{"bond": "C-N", "radicals_formed": "C[C]=O (acetyl radical) + [NH]COC(=O)NCCN", "enthalpy_of_homolysis_kj_per_mol": 413}
{"bond": "C-N", "radicals_formed": "CC(=O)NCOC([NH])=O + [CH2]CN", "enthalpy_of_homolysis_kj_per_mol": 416}
{"bond": "C-N", "radicals_formed": "CC([NH])=O + [CH2]OC(=O)NCCN", "enthalpy_of_homolysis_kj_per_mol": 416}
{"bond": "N-H", "radicals_formed": "CC(=O)NCOC(=O)NCC[NH] + [H] (hydrogen atom)", "enthalpy_of_homolysis_kj_per_mol": 420}
{"bond": "C-O", "radicals_formed": "CC(=O)NC[O] + NCCN[C]=O", "enthalpy_of_homolysis_kj_per_mol": 422}
{"bond": "C-H", "radicals_formed": "CC(=O)N[CH]OC(=O)NCCN + [H] (hydrogen atom)", "enthalpy_of_homolysis_kj_per_mol": 423}
{"bond": "C-N", "radicals_formed": "CC(=O)NCO[C]=O + [NH]CCN", "enthalpy_of_homolysis_kj_per_mol": 434}
{"bond": "N-H", "radicals_formed": "CC(=O)NCOC(=O)[N]CCN + [H] (hydrogen atom)", "enthalpy_of_homolysis_kj_per_mol": 456}
{"bond": "N-H", "radicals_formed": "CC(=O)[N]COC(=O)NCCN + [H] (hydrogen atom)", "enthalpy_of_homolysis_kj_per_mol": 466}

**CCCOC(=O)c1cccc(C#N)c1**

{"bond": "C-C", "radicals_formed": "[CH2]C (ethyl radical) + [CH2]OC(=O)c1cccc(C#N)c1", "enthalpy_of_homolysis_kj_per_mol": 375}
{"bond": "C-C", "radicals_formed": "[CH3] (methyl radical) + [CH2]COC(=O)c1cccc(C#N)c1", "enthalpy_of_homolysis_kj_per_mol": 381}
{"bond": "C-O", "radicals_formed": "[CH2]CC + N#Cc1cccc(C([O])=O)c1", "enthalpy_of_homolysis_kj_per_mol": 383}
{"bond": "C-H", "radicals_formed": "CC[CH]OC(=O)c1cccc(C#N)c1 + [H] (hydrogen atom)", "enthalpy_of_homolysis_kj_per_mol": 411}
{"bond": "C-H", "radicals_formed": "C[CH]COC(=O)c1cccc(C#N)c1 + [H] (hydrogen atom)", "enthalpy_of_homolysis_kj_per_mol": 416}
{"bond": "C-O", "radicals_formed": "CCC[O] + N#Cc1cccc([C]=O)c1", "enthalpy_of_homolysis_kj_per_mol": 426}
{"bond": "C-H", "radicals_formed": "[CH2]CCOC(=O)c1cccc(C#N)c1 + [H] (hydrogen atom)", "enthalpy_of_homolysis_kj_per_mol": 427}
{"bond": "C-C", "radicals_formed": "CCCO[C]=O + N#Cc1c[c]ccc1", "enthalpy_of_homolysis_kj_per_mol": 450}
{"bond": "C-H", "radicals_formed": "CCCOC(=O)c1c[c]cc(C#N)c1 + [H] (hydrogen atom)", "enthalpy_of_homolysis_kj_per_mol": 476}
{"bond": "C-H", "radicals_formed": "CCCOC(=O)c1[c]ccc(C#N)c1 + [H] (hydrogen atom)", "enthalpy_of_homolysis_kj_per_mol": 479}
{"bond": "C-H", "radicals_formed": "CCCOC(=O)c1cc[c]c(C#N)c1 + [H] (hydrogen atom)", "enthalpy_of_homolysis_kj_per_mol": 480}
{"bond": "C-H", "radicals_formed": "CCCOC(=O)c1[c]c(C#N)ccc1 + [H] (hydrogen atom)", "enthalpy_of_homolysis_kj_per_mol": 483}
{"bond": "C-C", "radicals_formed": "CCCOC(=O)c1c[c]ccc1 + [C]#N", "enthalpy_of_homolysis_kj_per_mol": 557}